## Conformers, computed (gas phase, atoms numbered as in the SMILES, hydrogens last, from a machine-learned potential, ±0.004 eV)

### C#CCN(C)C(=O)CC(=O)O

conformer,shape,relative energy (eV)
1,C2-C3-N4-C5 63°; C3-N4-C6-O7 -6°; N4-C6-C8-C9 -177°; C6-C8-C9-O10 177°; C8-C9-O11-H20 1°; hydrogen bond O11-H···O7 1.65 Å,0.000
2,C2-C3-N4-C5 60°; C3-N4-C6-O7 -5°; N4-C6-C8-C9 -175°; C6-C8-C9-O10 174°; C8-C9-O11-H20 3°; hydrogen bond O11-H···O7 1.65 Å,0.001
3,C2-C3-N4-C5 -82°; C3-N4-C6-O7 -171°; N4-C6-C8-C9 -180°; C6-C8-C9-O10 179°; C8-C9-O11-H20 0°; hydrogen bond O11-H···O7 1.65 Å,0.001
4,C2-C3-N4-C5 67°; C3-N4-C6-O7 -3°; N4-C6-C8-C9 176°; C6-C8-C9-O10 -177°; C8-C9-O11-H20 -1°; hydrogen bond O11-H···O7 1.65 Å,0.001
5,C2-C3-N4-C5 -83°; C3-N4-C6-O7 -172°; N4-C6-C8-C9 -176°; C6-C8-C9-O10 177°; C8-C9-O11-H20 0°; hydrogen bond O11-H···O7 1.65 Å,0.001

### CS(=O)(=O)[C@H]1[C@H]2CCN[C@H](C(=O)CCl)[C@@]12Cl

conformer,shape,relative energy (eV)
1,C1-S2-C5-C6 -157°; N9-C10-C11-O12 -172°; C10-C11-C13-Cl14 -80°,0.000
2,C1-S2-C5-C6 -156°; N9-C10-C11-O12 -168°; C10-C11-C13-Cl14 174°,0.017
3,C1-S2-C5-C6 -161°; N9-C10-C11-O12 -21°; C10-C11-C13-Cl14 -56°,0.056
4,C1-S2-C5-C6 101°; N9-C10-C11-O12 0°; C10-C11-C13-Cl14 -91°,0.085
5,C1-S2-C5-C6 105°; N9-C10-C11-O12 1°; C10-C11-C13-Cl14 168°,0.087

### CS(=O)(=O)[C@H]1[C@H]2CCN[C@@H](C(=O)CCl)[C@@]12Cl

conformer,shape,relative energy (eV)
1,C1-S2-C5-C6 -175°; N9-C10-C11-O12 133°; C10-C11-C13-Cl14 -61°; hydrogen bond N9-H···O3 1.98 Å,0.000
2,C1-S2-C5-C6 -174°; N9-C10-C11-O12 145°; C10-C11-C13-Cl14 -168°; hydrogen bond N9-H···O3 1.99 Å,0.001
3,C1-S2-C5-C6 -174°; N9-C10-C11-O12 169°; C10-C11-C13-Cl14 -172°,0.158
4,C1-S2-C5-C6 70°; N9-C10-C11-O12 131°; C10-C11-C13-Cl14 -60°; hydrogen bond N9-H···O4 1.98 Å,0.176
5,C1-S2-C5-C6 -177°; N9-C10-C11-O12 158°; C10-C11-C13-Cl14 -61°,0.186

### CS[C@H](OC(=O)c1snnc1C)C(=O)N(/C=N/O)c1cscn1

conformer,shape,relative energy (eV)
1,C1-S2-C3-O4 64°; S2-C3-O4-C5 173°; C3-O4-C5-O6 -5°; O4-C5-C7-S8 -1°; S2-C3-C13-O14 87°,0.000
2,C1-S2-C3-O4 63°; S2-C3-O4-C5 88°; C3-O4-C5-O6 -1°; O4-C5-C7-S8 0°; S2-C3-C13-O14 -8°,0.049
3,C1-S2-C3-O4 67°; S2-C3-O4-C5 166°; C3-O4-C5-O6 -5°; O4-C5-C7-S8 173°; S2-C3-C13-O14 106°,0.051
4,C1-S2-C3-O4 -77°; S2-C3-O4-C5 167°; C3-O4-C5-O6 -7°; O4-C5-C7-S8 172°; S2-C3-C13-O14 110°,0.111
5,C1-S2-C3-O4 -64°; S2-C3-O4-C5 -77°; C3-O4-C5-O6 -4°; O4-C5-C7-S8 2°; S2-C3-C13-O14 -12°,0.121

### CS[C@H](OC(=O)c1snnc1C)C(=O)N(/C=N\O)c1cscn1

conformer,shape,relative energy (eV)
1,C1-S2-C3-O4 66°; S2-C3-O4-C5 92°; C3-O4-C5-O6 -5°; O4-C5-C7-S8 -172°; S2-C3-C13-O14 -20°,0.000
2,C1-S2-C3-O4 -63°; S2-C3-O4-C5 -80°; C3-O4-C5-O6 -5°; O4-C5-C7-S8 178°; S2-C3-C13-O14 -9°,0.036
3,C1-S2-C3-O4 -67°; S2-C3-O4-C5 176°; C3-O4-C5-O6 -3°; O4-C5-C7-S8 -2°; S2-C3-C13-O14 -95°,0.054
4,C1-S2-C3-O4 -162°; S2-C3-O4-C5 96°; C3-O4-C5-O6 1°; O4-C5-C7-S8 0°; S2-C3-C13-O14 -18°,0.067

### CO[C@]12CCCCC[C@H]1C[C@H](S(N)(=O)=O)C2

conformer,shape,relative energy (eV)
1,C1-O2-C3-C4 -54°; C10-C11-S12-N13 -37°; C11-S12-N13-H34 -52°; hydrogen bond N13-H···O2 1.94 Å,0.000
2,C1-O2-C3-C4 -55°; C10-C11-S12-N13 -58°; C11-S12-N13-H34 114°,0.100
3,C1-O2-C3-C4 -59°; C10-C11-S12-N13 59°; C11-S12-N13-H34 119°,0.126
4,C1-O2-C3-C4 178°; C10-C11-S12-N13 62°; C11-S12-N13-H34 -118°,0.134
5,C1-O2-C3-C4 -60°; C10-C11-S12-N13 63°; C11-S12-N13-H34 116°,0.160